Binding of pairs of molecules, calculated (gas phase, best geometry found, against the relaxed molecules far apart, ±0.4 kJ/mol):

{"pair": "F (hydrogen fluoride) with CC(C)(C)C (neopentane)", "binding_energy_kj_per_mol": 8.4, "closest_contact": "H···H 2.02 Å"}
{"pair": "[SiH3]CC1CCC1 with CC#N (acetonitrile)", "binding_energy_kj_per_mol": 14.0, "closest_contact": "H···H 2.56 Å"}
{"pair": "CN(C=O)CF with COC=O (methyl formate)", "binding_energy_kj_per_mol": 18.1, "closest_contact": "H···O 2.38 Å"}
{"pair": "CP(C)[C@@H]1CO1 with Fc1ccccc1 (fluorobenzene)", "binding_energy_kj_per_mol": 18.2, "closest_contact": "H···F 2.68 Å"}
{"pair": "c1cnc[nH]1 with O=C=O (carbon dioxide)", "binding_energy_kj_per_mol": 18.8, "closest_contact": "H···O 2.76 Å"}
{"pair": "OC[P@@H]CCl with CSC (dimethyl sulfide)", "binding_energy_kj_per_mol": 21.3, "closest_contact": "H···S 2.35 Å"}
{"pair": "Clc1cccs1 with CC(N)=O (acetamide)", "binding_energy_kj_per_mol": 21.6, "closest_contact": "H···O 2.48 Å"}
{"pair": "C[S@@](=O)CCBr with C1CCOC1 (tetrahydrofuran)", "binding_energy_kj_per_mol": 26.5, "closest_contact": "H···O 2.31 Å"}
{"pair": "NC#CCCl with Nc1ccccc1 (aniline)", "binding_energy_kj_per_mol": 32.8, "closest_contact": "H···N 2.16 Å"}
{"pair": "c1ccc2[nH]ccc2c1 (indole) with c1ccc2[nH]ccc2c1 (indole)", "binding_energy_kj_per_mol": 33.4, "closest_contact": "H···C 2.60 Å"}
{"pair": "S[C@@H]1CCN=N1 with c1cnc[nH]1", "binding_energy_kj_per_mol": 36.3, "closest_contact": "H···N 2.17 Å"}
{"pair": "CC(C)N=O with OC=O", "binding_energy_kj_per_mol": 37.5, "closest_contact": "N···H 1.90 Å"}